A relaxed molecule: computed positions (Å); atoms in no particular order

{"atoms": ["H", "N", "H", "H", "H", "H", "H", "H", "C", "C", "H", "P", "H", "H", "C", "H", "H", "O", "C", "P", "H", "C", "H", "H", "C"],
 "positions": [[2.812, 0.551, 2.427], [-1.724, -0.479, -0.002], [0.53, -0.396, 3.722], [1.363, -1.36, -0.722], [-2.078, 2.262, -0.601], [3.085, 0.236, 0.715], [0.569, 1.266, -3.522], [-0.618, -1.513, 2.972], [2.315, 0.337, 1.481], [0.559, -1.391, 0.015], [1.667, 1.172, 1.22], [1.417, -1.255, 1.669], [-2.938, -1.633, 0.813], [-1.467, 2.772, -2.18], [-1.626, 1.914, -1.527], [1.276, -0.164, -2.781], [-0.452, -0.152, -3.201], [-1.987, -1.687, 0.686], [0.378, 0.448, -2.828], [0.007, 1.171, -1.175], [0.114, -2.385, -0.02], [0.072, -0.695, 2.78], [-2.302, 1.206, -2.003], [-0.485, 0.15, 2.373], [-0.485, -0.371, -0.314]]}

SMILES: CP(C)C/C(=N\O)P(C)C